**Geometry (calculated, isolated molecules, Å, at the energy minimum)**

45
C16H23N5O
H -1.5572 -0.1757 -1.5995
C -1.8300 -0.0607 -0.5464
H -3.3682 1.2670 -1.2723
C -0.8196 0.8269 0.1600
N -3.5518 1.1292 0.8251
O 2.7857 -6.8425 -3.3230
H 0.5726 -1.6819 0.4058
C -3.2439 0.5241 -0.4735
H 0.4413 2.1892 2.2874
C -1.9225 2.9913 1.1021
H -3.9868 2.9695 1.6816
H 2.8786 2.0366 2.6721
H 1.2362 3.6728 1.8121
C 2.4548 1.8810 1.6793
C 0.6062 1.0386 -0.3992
C 1.5596 -5.3880 -1.9113
H 0.9896 3.2497 -0.5027
H -4.5085 0.9190 1.0644
H -3.9661 -0.2691 -0.6688
N 2.2635 -4.2673 -2.0390
C 2.2420 0.3922 1.4323
C 1.9852 -2.1025 -1.0668
H 2.6137 0.3640 -0.6677
H 1.1393 -7.4691 -2.3285
H 1.4942 0.0162 2.1377
C 1.7736 0.1344 -0.0034
N 1.5903 -3.4496 -1.2530
H -3.7292 3.0480 -0.0622
H 3.1771 2.2747 0.9575
H 3.1579 -0.1726 1.6123
H -0.7696 0.5544 1.2167
C 1.3892 -1.2963 -0.1940
H -1.8546 4.0823 1.0627
N 0.5038 -5.2425 -1.0805
N 0.5312 -4.0041 -0.6674
C 1.8543 -6.6709 -2.5772
H -1.6322 2.6795 2.1067
H 0.5336 1.0633 -1.4900
C -3.3727 2.5811 0.8687
C -0.9990 2.3583 0.0838
C 0.5483 2.4917 0.1462
C 1.1267 2.6186 1.5535
H -1.8239 -1.0597 -0.1069
H -1.3214 2.6284 -0.9278
H 2.8089 -1.8294 -1.7070

Structure: O=Cc1nnn(/C=C/[C@@H]2CCC[C@@H]3[C@@H]4CCNCC[C@H]4[C@@H]32)n1